## Bond dissociation enthalpy by substituent (computed, gas phase, 298.15 K, ±2 kJ/mol)

substituent: molecule, product, bond dissociation enthalpy (kJ/mol)
- dihydroxyboryl: CS(=O)(=O)OCB(O)O, [CH2]S(=O)(=O)OCB(O)O + [H], 436.5
- dimethylphosphino: CP(C)COS(C)(=O)=O, [CH2]S(=O)(=O)OCP(C)C + [H], 436.9
- 2-hydroxyethyl: CS(=O)(=O)OCCCO, [CH2]S(=O)(=O)OCCCO + [H], 437.4
- 4-methylphenyl: Cc1ccc(COS(C)(=O)=O)cc1, [CH2]S(=O)(=O)OCc1ccc(C)cc1 + [H], 437.6
- phenyl: CS(=O)(=O)OCc1ccccc1, [CH2]S(=O)(=O)OCc1ccccc1 + [H], 437.7
- 4-fluorophenyl: CS(=O)(=O)OCc1ccc(F)cc1, [CH2]S(=O)(=O)OCc1ccc(F)cc1 + [H], 437.8
- methoxycarbonyl: COC(=O)COS(C)(=O)=O, [CH2]S(=O)(=O)OCC(=O)OC + [H], 438.3
- isopropyl: CC(C)COS(C)(=O)=O, [CH2]S(=O)(=O)OCC(C)C + [H], 438.5
- fluoromethyl: CS(=O)(=O)OCCF, [CH2]S(=O)(=O)OCCF + [H], 439.0
- difluoromethyl: CS(=O)(=O)OCC(F)F, [CH2]S(=O)(=O)OCC(F)F + [H], 439.1
- cyclopropyl: CS(=O)(=O)OCC1CC1, [CH2]S(=O)(=O)OCC1CC1 + [H], 439.3
- hydroxymethyl: CS(=O)(=O)OCCO, [CH2]S(=O)(=O)OCCO + [H], 439.3
- propargyl: C#CCCOS(C)(=O)=O, C#CCCOS([CH2])(=O)=O + [H], 440.0
- trifluoromethoxy: CS(=O)(=O)OCOC(F)(F)F, [CH2]S(=O)(=O)OCOC(F)(F)F + [H], 440.2
- methyl: CCOS(C)(=O)=O, [CH2]S(=O)(=O)OCC + [H], 440.3
- 2-thienyl: CS(=O)(=O)OCc1cccs1, [CH2]S(=O)(=O)OCc1cccs1 + [H], 440.5
- silyl: CS(=O)(=O)OC[SiH3], [CH2]S(=O)(=O)OC[SiH3] + [H], 440.6
- mercapto: CS(=O)(=O)OCS, [CH2]S(=O)(=O)OCS + [H], 440.7
- oxiranyl: CS(=O)(=O)OCC1CO1, [CH2]S(=O)(=O)OCC1CO1 + [H], 441.0
- ethynyl: C#CCOS(C)(=O)=O, C#CCOS([CH2])(=O)=O + [H], 441.1